# Deprotonation enthalpies (calculated, gas phase, 298.15 K, ±0.5 kcal/mol)

## O=CC1CCCCC1=O

| ion formed | atom | deprotonation enthalpy (kcal/mol) |
| --- | --- | --- |
| O=C[C-]1CCCCC1=O | C | 337.8 |
| O=CC1CCC[CH-]C1=O | C | 356.9 |

## C=CC1CC(=O)NC1=O

| ion formed | atom | deprotonation enthalpy (kcal/mol) |
| --- | --- | --- |
| C=CC1CC(=O)[N-]C1=O | N | 340.3 |
| C=C[C-]1CC(=O)NC1=O | C | 342.5 |
| C=CC1[CH-]C(=O)NC1=O | C | 356.8 |